Bond strengths of Cc1ccc(CC(Cl)C(F)(F)F)cc1 (calculated, gas phase, 298.15 K, ±0.6 kcal/mol)

| bond | radicals formed | bond dissociation enthalpy (kcal/mol) |
| --- | --- | --- |
| C-F | Cc1ccc(CC(Cl)[C](F)F)cc1 + fluorine atom ([F]) | 124.7 |
| C-H | Cc1[c]cc(CC(Cl)C(F)(F)F)cc1 + hydrogen atom ([H]) | 112.7 |
| C-H | Cc1c[c]c(CC(Cl)C(F)(F)F)cc1 + hydrogen atom ([H]) | 112.3 |
| C-C | Cc1cc[c]cc1 + [CH2]C(Cl)C(F)(F)F | 103.7 |
| C-C | methyl radical ([CH3]) + FC(F)(F)C(Cl)Cc1cc[c]cc1 | 103.6 |
| C-H | Cc1ccc(C[C](Cl)C(F)(F)F)cc1 + hydrogen atom ([H]) | 97.8 |
| C-C | Cc1ccc(C[CH]Cl)cc1 + F[C](F)F | 94.6 |
| C-H | [CH2]c1ccc(CC(Cl)C(F)(F)F)cc1 + hydrogen atom ([H]) | 89.6 |
| C-H | Cc1ccc([CH]C(Cl)C(F)(F)F)cc1 + hydrogen atom ([H]) | 88.5 |
| C-Cl | Cc1ccc(C[CH]C(F)(F)F)cc1 + chlorine atom ([Cl]) | 82.5 |
| C-C | [CH2]c1ccc(C)cc1 + FC(F)(F)[CH]Cl | 77.8 |